# Tautomeric equilibria (calculated, isolated molecules, 298.15 K, machine-learned potential, ±0.02 eV)

tautomer A: tautomer B; ΔH (A to B) (eV); ΔG (A to B) (eV)
- CS(=O)(=O)CC(=NO)S(C)(=O)=O: CS(=O)(=O)CC(N=O)S(C)(=O)=O; 0.650; 0.629